**Computed conformers (gas phase, atoms numbered as in the SMILES, hydrogens last, ±0.4 kJ/mol)**

C#CC#CCCC(C)=O:

conformer	shape	ΔE (kJ/mol)
1	C4-C5-C6-C7 180°; C5-C6-C7-C8 -180°	0.00
2	C4-C5-C6-C7 -178°; C5-C6-C7-C8 -176°	0.07
3	C4-C5-C6-C7 66°; C5-C6-C7-C8 -117°	4.36
4	C4-C5-C6-C7 58°; C5-C6-C7-C8 42°	7.79

C=C[C@@]1(Cl)C[C@H](C)CCC[C@@H](N)C1:

conformer	shape	ΔE (kJ/mol)
1	C1-C2-C3-Cl4 122°; C10-C11-N12-H30 -58°	0.00
2	C1-C2-C3-Cl4 121°; C10-C11-N12-H30 -176°	2.96
3	C1-C2-C3-Cl4 2°; C10-C11-N12-H30 -57°	4.48
4	C1-C2-C3-Cl4 121°; C10-C11-N12-H30 65°	7.14
5	C1-C2-C3-Cl4 3°; C10-C11-N12-H30 67°	9.22

C=C[C@@]1(Cl)C[C@H](C)CCC[C@H](N)C1:

conformer	shape	ΔE (kJ/mol)
1	C1-C2-C3-Cl4 125°; C10-C11-N12-H30 174°	0.00
2	C1-C2-C3-Cl4 2°; C10-C11-N12-H30 175°	3.37
3	C1-C2-C3-Cl4 121°; C10-C11-N12-H30 -176°	6.60
4	C1-C2-C3-Cl4 123°; C10-C11-N12-H30 67°	7.92
5	C1-C2-C3-Cl4 -6°; C10-C11-N12-H30 63°	11.18

Cc1cc([N+](=O)[O-])c(NC(=O)n2cnnc2)cn1:

conformer	shape	ΔE (kJ/mol)
1	C3-C4-N5-O6 179°; C4-C8-N9-C10 -179°; C8-N9-C10-O11 -1°; N9-C10-N12-C13 177°; hydrogen bond N9-H···O6 1.80 Å	0.00
2	C3-C4-N5-O6 36°; C4-C8-N9-C10 48°; C8-N9-C10-O11 0°; N9-C10-N12-C13 16°	20.56

Cc1ccc(C(=O)CC(=O)CC(=O)O)cc1:

conformer	shape	ΔE (kJ/mol)
1	C4-C5-C6-O7 1°; C5-C6-C8-C9 178°; C6-C8-C9-O10 133°; C8-C9-C11-C12 -32°; C9-C11-C12-O13 -9°	0.00
2	C4-C5-C6-O7 -178°; C5-C6-C8-C9 179°; C6-C8-C9-O10 -131°; C8-C9-C11-C12 36°; C9-C11-C12-O13 6°	0.08
3	C4-C5-C6-O7 3°; C5-C6-C8-C9 179°; C6-C8-C9-O10 -113°; C8-C9-C11-C12 63°; C9-C11-C12-O13 -17°	0.25
4	C4-C5-C6-O7 -179°; C5-C6-C8-C9 180°; C6-C8-C9-O10 111°; C8-C9-C11-C12 -151°; C9-C11-C12-O13 153°; hydrogen bond O14-H···O10 1.77 Å	2.64
5	C4-C5-C6-O7 -14°; C5-C6-C8-C9 96°; C6-C8-C9-O10 -131°; C8-C9-C11-C12 -89°; C9-C11-C12-O13 2°	3.07

COC(=O)c1ccc2nc(CN)[nH]c2c1:

conformer	shape	ΔE (kJ/mol)
1	C1-O2-C3-O4 0°; O2-C3-C5-C6 -3°; N9-C10-C11-N12 155°; C10-C11-N12-H23 163°	0.00
2	C1-O2-C3-O4 0°; O2-C3-C5-C6 -180°; N9-C10-C11-N12 -156°; C10-C11-N12-H23 -164°	0.83
3	C1-O2-C3-O4 0°; O2-C3-C5-C6 0°; N9-C10-C11-N12 1°; C10-C11-N12-H23 57°	8.31